**Electron affinities of radicals, computed (gas phase, 298.15 K, ±0.5 kcal/mol)**

radical	anion	electron affinity (kcal/mol)
COC(=O)[C]1OCCS1	COC(=O)[C-]1OCCS1	28.1